Heats of reaction, calculated (isolated molecules, 298.15 K, ±0.9 kcal/mol):

| reaction | reaction enthalpy (kcal/mol) |
| --- | --- |
| CC(=O)Oc1cccc2cc(S(C)(=O)=O)[nH]c12 + ClCl (chlorine) = CC(=O)Oc1cccc2cc(S(=O)(=O)CCl)[nH]c12 + Cl (hydrogen chloride) | -22.3 |
| CC(=O)Oc1cccc2cc(S(C)(=O)=O)[nH]c12 + O[N+](=O)[O-] (nitric acid) = CC(=O)Oc1ccc([N+](=O)[O-])c2cc(S(C)(=O)=O)[nH]c12 + O (water) | -29.5 |
| CC(=O)Oc1cccc2cc(S)[nH]c12 + ClCl (chlorine) = CC(=O)Oc1ccc(Cl)c2cc(S)[nH]c12 + Cl (hydrogen chloride) | -29.6 |
| CC(=O)Oc1cccc2cc(S)[nH]c12 + ClCl (chlorine) = O=C(CCl)Oc1cccc2cc(S)[nH]c12 + Cl (hydrogen chloride) | -22.6 |